Heats of reaction, computed (isolated molecules, 298.15 K, ±0.03 eV)

{"reaction": "CN(C)c1cnccc1N + chlorine (ClCl) ⇌ CN(C)c1c(N)ccnc1Cl + hydrogen chloride (Cl)", "heat_of_reaction_ev": -1.274}
{"reaction": "CN(C)c1cnccc1N + nitric acid (O[N+](=O)[O-]) ⇌ CN(C)c1cncc([N+](=O)[O-])c1N + water (O)", "heat_of_reaction_ev": -1.359}
{"reaction": "CN(C)c1cnccc1N + nitric acid (O[N+](=O)[O-]) ⇌ CN(C)c1c(N)ccnc1[N+](=O)[O-] + water (O)", "heat_of_reaction_ev": -1.186}
{"reaction": "CN(C)c1cnccc1N + chlorine (ClCl) ⇌ CN(C)c1cnc(Cl)cc1N + hydrogen chloride (Cl)", "heat_of_reaction_ev": -1.357}
{"reaction": "CN(C)c1cnccc1N + chlorine (ClCl) ⇌ CN(CCl)c1cnccc1N + hydrogen chloride (Cl)", "heat_of_reaction_ev": -1.426}